Electron affinities of radicals (calculated, isolated molecules, 298.15 K, from a machine-learned potential, ±3 kJ/mol):

radical: anion; electron affinity (kJ/mol)
[CH2]C(=O)c1cccc2ccc(C3CC3)cc12: [CH2-]C(=O)c1cccc2ccc(C3CC3)cc12; 211.8